Calculated bond strengths (gas phase, 298.15 K, ±0.03 eV):

NC(=O)c1ccc(Cl)cc1Cc1ccccc1:

bond: radicals formed; bond dissociation enthalpy (eV)
C-N: [NH2] (amino radical) + O=[C]c1ccc(Cl)cc1Cc1ccccc1; 4.259
C-C: N[C]=O + Clc1cc[c]c(Cc2ccccc2)c1; 4.386
C-Cl: NC(=O)c1cc[c]cc1Cc1ccccc1 + [Cl] (chlorine atom); 4.202
C-C: NC(=O)c1[c]cc(Cl)cc1 + [CH2]c1ccccc1 (benzyl radical); 3.873
C-C: [CH2]c1cc(Cl)ccc1C(N)=O + [c]1ccccc1 (phenyl radical); 4.010
N-H: [NH]C(=O)c1ccc(Cl)cc1Cc1ccccc1 + [H] (hydrogen atom); 4.836
C-H: NC(=O)c1[c]cc(Cl)cc1Cc1ccccc1 + [H] (hydrogen atom); 4.867
C-H: NC(=O)c1c[c]c(Cl)cc1Cc1ccccc1 + [H] (hydrogen atom); 4.980
C-H: NC(=O)c1ccc(Cl)[c]c1Cc1ccccc1 + [H] (hydrogen atom); 4.963
C-H: NC(=O)c1ccc(Cl)cc1[CH]c1ccccc1 + [H] (hydrogen atom); 3.692
C-H: NC(=O)c1ccc(Cl)cc1Cc1[c]cccc1 + [H] (hydrogen atom); 4.909
C-H: NC(=O)c1ccc(Cl)cc1Cc1c[c]ccc1 + [H] (hydrogen atom); 4.876
C-H: NC(=O)c1ccc(Cl)cc1Cc1cc[c]cc1 + [H] (hydrogen atom); 4.891

NCc1cc(-c2ccccc2)ccc1C(F)(F)F:

C-N: [NH2] (amino radical) + [CH2]c1cc(-c2ccccc2)ccc1C(F)(F)F; 3.176
C-C: [CH2]N + FC(F)(F)c1[c]cc(-c2ccccc2)cc1; 4.143
C-C: NCc1c[c]ccc1C(F)(F)F + [c]1ccccc1 (phenyl radical); 5.118
C-C: NCc1[c]ccc(-c2ccccc2)c1 + F[C](F)F; 4.757
C-F: NCc1cc(-c2ccccc2)ccc1[C](F)F + [F] (fluorine atom); 5.157
N-H: [NH]Cc1cc(-c2ccccc2)ccc1C(F)(F)F + [H] (hydrogen atom); 4.359
C-H: N[CH]c1cc(-c2ccccc2)ccc1C(F)(F)F + [H] (hydrogen atom); 3.442
C-H: NCc1[c]c(-c2ccccc2)ccc1C(F)(F)F + [H] (hydrogen atom); 4.868
C-H: NCc1cc(-c2[c]cccc2)ccc1C(F)(F)F + [H] (hydrogen atom); 4.865
C-H: NCc1cc(-c2c[c]ccc2)ccc1C(F)(F)F + [H] (hydrogen atom); 4.888
C-H: NCc1cc(-c2cc[c]cc2)ccc1C(F)(F)F + [H] (hydrogen atom); 4.902
C-H: NCc1cc(-c2ccccc2)[c]cc1C(F)(F)F + [H] (hydrogen atom); 4.899
C-H: NCc1cc(-c2ccccc2)c[c]c1C(F)(F)F + [H] (hydrogen atom); 4.931

NCc1cc(CO)ccc1Cc1ccccc1:

C-N: [NH2] (amino radical) + [CH2]c1cc(CO)ccc1Cc1ccccc1; 3.205
C-C: [CH2]N + OCc1c[c]c(Cc2ccccc2)cc1; 4.166
C-C: NCc1c[c]ccc1Cc1ccccc1 + [CH2]O; 4.301
C-O: [CH2]c1ccc(Cc2ccccc2)c(CN)c1 + [OH] (hydroxyl radical); 3.522
C-C: NCc1[c]ccc(CO)c1 + [CH2]c1ccccc1 (benzyl radical); 3.971
C-C: [CH2]c1ccc(CO)cc1CN + [c]1ccccc1 (phenyl radical); 3.966
N-H: [NH]Cc1cc(CO)ccc1Cc1ccccc1 + [H] (hydrogen atom); 4.364
C-H: N[CH]c1cc(CO)ccc1Cc1ccccc1 + [H] (hydrogen atom); 3.480
C-H: NCc1[c]c(CO)ccc1Cc1ccccc1 + [H] (hydrogen atom); 4.890
C-H: NCc1cc([CH]O)ccc1Cc1ccccc1 + [H] (hydrogen atom); 3.647
O-H: NCc1cc(C[O])ccc1Cc1ccccc1 + [H] (hydrogen atom); 4.554
C-H: NCc1cc(CO)[c]cc1Cc1ccccc1 + [H] (hydrogen atom); 4.892
C-H: NCc1cc(CO)c[c]c1Cc1ccccc1 + [H] (hydrogen atom); 4.867
C-H: NCc1cc(CO)ccc1[CH]c1ccccc1 + [H] (hydrogen atom); 3.639
C-H: NCc1cc(CO)ccc1Cc1[c]cccc1 + [H] (hydrogen atom); 4.898
C-H: NCc1cc(CO)ccc1Cc1c[c]ccc1 + [H] (hydrogen atom); 4.876
C-H: NCc1cc(CO)ccc1Cc1cc[c]cc1 + [H] (hydrogen atom); 4.899

NCc1ccc(-c2ccccc2)cc1F:

C-N: [NH2] (amino radical) + [CH2]c1ccc(-c2ccccc2)cc1F; 3.161
C-C: [CH2]N + Fc1[c]ccc(-c2ccccc2)c1; 4.272
C-C: NCc1cc[c]cc1F + [c]1ccccc1 (phenyl radical); 5.137
C-F: NCc1[c]cc(-c2ccccc2)cc1 + [F] (fluorine atom); 5.498
N-H: [NH]Cc1ccc(-c2ccccc2)cc1F + [H] (hydrogen atom); 4.339
C-H: N[CH]c1ccc(-c2ccccc2)cc1F + [H] (hydrogen atom); 3.461
C-H: NCc1[c]cc(-c2ccccc2)cc1F + [H] (hydrogen atom); 4.891
C-H: NCc1c[c]c(-c2ccccc2)cc1F + [H] (hydrogen atom); 4.910
C-H: NCc1ccc(-c2[c]cccc2)cc1F + [H] (hydrogen atom); 4.880
C-H: NCc1ccc(-c2c[c]ccc2)cc1F + [H] (hydrogen atom); 4.887
C-H: NCc1ccc(-c2cc[c]cc2)cc1F + [H] (hydrogen atom); 4.902
C-H: NCc1ccc(-c2ccccc2)[c]c1F + [H] (hydrogen atom); 4.985